# Computed bond lengths and angles (isolated molecules, atoms numbered as in the SMILES, hydrogens last)

## COC(=O)[C@@]1(C(N)=O)NCC[C@](B(O)O)(N(C)C)[C@@H]1C

| bond | length (Å) |
| --- | --- |
| C1-O2 | 1.430 |
| O2-C3 | 1.331 |
| C3=O4 | 1.205 |
| C3-C5 | 1.538 |
| C5-C6 | 1.550 |
| C6-N7 | 1.354 |
| C6=O8 | 1.212 |
| C5-N9 | 1.463 |
| N9-C10 | 1.464 |
| C10-C11 | 1.526 |
| C11-C12 | 1.535 |
| C12-B13 | 1.605 |
| B13-O14 | 1.364 |
| B13-O15 | 1.366 |
| C12-N16 | 1.500 |
| N16-C17 | 1.456 |
| N16-C18 | 1.459 |
| C12-C19 | 1.558 |
| C19-C20 | 1.533 |
| C19-C5 | 1.553 |
| C1-H21 | 1.086 |
| C1-H22 | 1.087 |
| C1-H23 | 1.083 |
| N7-H24 | 1.003 |
| N7-H25 | 1.005 |
| N9-H26 | 1.014 |
| C10-H27 | 1.088 |
| C10-H28 | 1.090 |
| C11-H29 | 1.093 |
| C11-H30 | 1.092 |
| O14-H31 | 0.961 |
| O15-H32 | 0.957 |
| C17-H33 | 1.101 |
| C17-H34 | 1.086 |
| C17-H35 | 1.089 |
| C18-H36 | 1.086 |
| C18-H37 | 1.096 |
| C18-H38 | 1.090 |
| C19-H39 | 1.089 |
| C20-H40 | 1.086 |
| C20-H41 | 1.085 |
| C20-H42 | 1.091 |

| angle | value (degrees) |
| --- | --- |
| C1-O2-C3 | 114.8 |
| O2-C3-O4 | 123.9 |
| O2-C3-C5 | 110.6 |
| O4-C3-C5 | 125.5 |
| C3-C5-C6 | 104.2 |
| C3-C5-N9 | 108.7 |
| C3-C5-C19 | 110.8 |
| C6-C5-N9 | 108.2 |
| C6-C5-C19 | 110.8 |
| N9-C5-C19 | 113.6 |
| C5-C6-N7 | 112.8 |
| C5-C6-O8 | 123.5 |
| N7-C6-O8 | 123.7 |
| C5-N9-C10 | 113.7 |

## COC(=O)[C@@]1(C(N)=O)NCC[C@](B(O)O)(N(C)C)[C@H]1C

| bond | length (Å) |
| --- | --- |
| C1-O2 | 1.434 |
| O2-C3 | 1.350 |
| C3=O4 | 1.200 |
| C3-C5 | 1.531 |
| C5-C6 | 1.564 |
| C6-N7 | 1.361 |
| C6=O8 | 1.213 |
| C5-N9 | 1.445 |
| N9-C10 | 1.459 |
| C10-C11 | 1.520 |
| C11-C12 | 1.536 |
| C12-B13 | 1.602 |
| B13-O14 | 1.367 |
| B13-O15 | 1.363 |
| C12-N16 | 1.496 |
| N16-C17 | 1.458 |
| N16-C18 | 1.454 |
| C12-C19 | 1.550 |
| C19-C20 | 1.533 |
| C19-C5 | 1.553 |
| C1-H21 | 1.084 |
| C1-H22 | 1.087 |
| C1-H23 | 1.087 |
| N7-H24 | 1.005 |
| N7-H25 | 1.004 |
| N9-H26 | 1.011 |
| C10-H27 | 1.092 |
| C10-H28 | 1.090 |
| C11-H29 | 1.091 |
| C11-H30 | 1.092 |
| O14-H31 | 0.957 |
| O15-H32 | 0.960 |
| C17-H33 | 1.089 |
| C17-H34 | 1.084 |
| C17-H35 | 1.100 |
| C18-H36 | 1.086 |
| C18-H37 | 1.102 |
| C18-H38 | 1.089 |
| C19-H39 | 1.088 |
| C20-H40 | 1.088 |
| C20-H41 | 1.088 |
| C20-H42 | 1.089 |

| angle | value (degrees) |
| --- | --- |
| C1-O2-C3 | 114.1 |
| O2-C3-O4 | 123.0 |
| O2-C3-C5 | 112.2 |
| O4-C3-C5 | 124.8 |
| C3-C5-C6 | 104.4 |
| C3-C5-N9 | 106.3 |
| C3-C5-C19 | 110.3 |
| C6-C5-N9 | 111.9 |
| C6-C5-C19 | 114.6 |
| N9-C5-C19 | 109.0 |
| C5-C6-N7 | 116.4 |
| C5-C6-O8 | 120.8 |
| N7-C6-O8 | 122.6 |
| C5-N9-C10 | 113.9 |

## COC(=O)[C@@]1([C@@H](N)NC(C)=O)CCc2ncnc(Cl)c2N1

| bond | length (Å) |
| --- | --- |
| C1-O2 | 1.437 |
| O2-C3 | 1.327 |
| C3=O4 | 1.212 |
| C3-C5 | 1.537 |
| C5-C6 | 1.540 |
| C6-N7 | 1.454 |
| C6-N8 | 1.448 |
| N8-C9 | 1.362 |
| C9-C10 | 1.507 |
| C9=O11 | 1.220 |
| C5-C12 | 1.533 |
| C12-C13 | 1.525 |
| C13-C14 | 1.501 |
| C14:N15 | 1.334 |
| N15:C16 | 1.328 |
| C16:N17 | 1.335 |
| N17:C18 | 1.314 |
| C18-Cl19 | 1.730 |
| C18:C20 | 1.398 |
| C20-N21 | 1.375 |
| N21-C5 | 1.441 |
| C20:C14 | 1.400 |
| C1-H22 | 1.086 |
| C1-H23 | 1.083 |
| C1-H24 | 1.086 |
| C6-H25 | 1.088 |
| N7-H26 | 1.012 |
| N7-H27 | 1.014 |
| N8-H28 | 1.008 |
| C10-H29 | 1.087 |
| C10-H30 | 1.088 |
| C10-H31 | 1.087 |
| C12-H32 | 1.087 |
| C12-H33 | 1.091 |
| C13-H34 | 1.089 |
| C13-H35 | 1.094 |
| C16-H36 | 1.080 |
| N21-H37 | 1.009 |

| angle | value (degrees) |
| --- | --- |
| C1-O2-C3 | 115.0 |
| O2-C3-O4 | 123.6 |
| O2-C3-C5 | 113.3 |
| O4-C3-C5 | 123.0 |
| C3-C5-C6 | 109.1 |
| C3-C5-C12 | 108.0 |
| C3-C5-N21 | 113.5 |
| C6-C5-C12 | 111.8 |
| C6-C5-N21 | 106.0 |
| C12-C5-N21 | 108.4 |
| C5-C6-N7 | 109.1 |
| C5-C6-N8 | 111.5 |
| N7-C6-N8 | 115.1 |
| C6-N8-C9 | 118.9 |